Computed electron affinities of radicals (gas phase, 298.15 K, ±0.5 kcal/mol)

| radical | anion | electron affinity (kcal/mol) |
| --- | --- | --- |
| [CH2]S(=O)(=O)CC(C)(C)OC(C)=O | [CH2-]S(=O)(=O)CC(C)(C)OC(C)=O | 53.9 |
| [CH2]C(=O)OC(C)(C)CS(C)(=O)=O | [CH2-]C(=O)OC(C)(C)CS(C)(=O)=O | 56.7 |